Bond dissociation enthalpy by substituent (calculated, isolated molecules, 298.15 K, ±0.5 kcal/mol)

substituent: molecule; product; bond dissociation enthalpy (kcal/mol)
isopropyl: CC(C)CCCC(=O)N=[N+]=[N-]; CC(C)CC[CH]C(=O)N=[N+]=[N-] + [H]; 92.5
dimethylamino: CN(C)CCCC(=O)N=[N+]=[N-]; CN(C)CC[CH]C(=O)N=[N+]=[N-] + [H]; 92.6
H: CCCC(=O)N=[N+]=[N-]; CC[CH]C(=O)N=[N+]=[N-] + [H]; 92.8
methylthio: CSCCCC(=O)N=[N+]=[N-]; CSCC[CH]C(=O)N=[N+]=[N-] + [H]; 93.0
methylsulfonyl: CS(=O)(=O)CCCC(=O)N=[N+]=[N-]; CS(=O)(=O)CC[CH]C(=O)N=[N+]=[N-] + [H]; 93.6
chloro: [N-]=[N+]=NC(=O)CCCCl; [N-]=[N+]=NC(=O)[CH]CCCl + [H]; 94.0
nitro: [N-]=[N+]=NC(=O)CCC[N+](=O)[O-]; [N-]=[N+]=NC(=O)[CH]CC[N+](=O)[O-] + [H]; 94.4